# Effects of one substituent (calculated, gas phase, 298.15 K, machine-learned potential, ±0.5 kcal/mol)

## Bond dissociation enthalpy

substituent     molecule                     product                           bond dissociation enthalpy (kcal/mol)
phenoxy         CC(C)(C)COC(=O)OCOc1ccccc1   CC(C)(C)C[O] + O=[C]OCOc1ccccc1   102.0
hydroxymethyl   CC(C)(C)COC(=O)OCCO          CC(C)(C)C[O] + O=[C]OCCO          102.2
fluoromethyl    CC(C)(C)COC(=O)OCCF          CC(C)(C)C[O] + O=[C]OCCF          102.6
methylsulfonyl  CC(C)(C)COC(=O)OCS(C)(=O)=O  CC(C)(C)C[O] + CS(=O)(=O)CO[C]=O  103.4
formyl          CC(C)(C)COC(=O)OCC=O         CC(C)(C)C[O] + O=[C]OCC=O         103.7

substituent    molecule                         product                                   bond dissociation enthalpy (kcal/mol)
ethynyl        C#Cc1cccc(CCOC(C)=O)c1           C#Cc1cccc(C[CH]OC(C)=O)c1 + [H]           98.4
nitro          CC(=O)OCCc1cccc([N+](=O)[O-])c1  CC(=O)O[CH]Cc1cccc([N+](=O)[O-])c1 + [H]  98.4
hydroxymethyl  CC(=O)OCCc1cccc(CO)c1            CC(=O)O[CH]Cc1cccc(CO)c1 + [H]            98.5
carboxy        CC(=O)OCCc1cccc(C(=O)O)c1        CC(=O)O[CH]Cc1cccc(C(=O)O)c1 + [H]        99.0
methylthio     CSc1cccc(CCOC(C)=O)c1            CSc1cccc(C[CH]OC(C)=O)c1 + [H]            100.0

## Deprotonation enthalpy

substituent  molecule                    product                         deprotonation enthalpy (kcal/mol)
nitro        COc1cccc(CC[N+](=O)[O-])c1  COc1cccc(C[CH-][N+](=O)[O-])c1  349.7
formyl       COc1cccc(CCC=O)c1           COc1cccc(C[CH-]C=O)c1           355.8
acetyl       COc1cccc(CCC(C)=O)c1        COc1cccc(C[CH-]C(C)=O)c1        358.6
carboxy      COc1cccc(CCC(=O)O)c1        COc1cccc(C[CH-]C(=O)O)c1        361.7
carbamoyl    COc1cccc(CCC(N)=O)c1        COc1cccc(C[CH-]C(N)=O)c1        367.7